Conformers, calculated (isolated molecules, atoms numbered as in the SMILES, hydrogens last, machine-learned potential, ±0.1 kcal/mol)

**C=Cc1ccc2ccc(OC)cc2n1**

conformer: shape | ΔE (kcal/mol)
1: C1-C2-C3-C4 180°; C8-C9-O10-C11 180° | 0.00
2: C1-C2-C3-C4 -1°; C8-C9-O10-C11 -180° | 0.05
3: C1-C2-C3-C4 1°; C8-C9-O10-C11 -1° | 2.25
4: C1-C2-C3-C4 180°; C8-C9-O10-C11 0° | 2.30

**C=Cc1ccc2ccc(OC)nc2c1**

1: C1-C2-C3-C4 -4°; C8-C9-O10-C11 180° | 0.00
2: C1-C2-C3-C4 -163°; C8-C9-O10-C11 -180° | 0.61